## Computed electron affinities of radicals (isolated molecules, 298.15 K, ±0.5 kcal/mol)

| radical | anion | electron affinity (kcal/mol) |
| --- | --- | --- |
| CC(=O)OC(C)B([O])O | CC(=O)OC(C)B([O-])O | 76.2 |